Molecules in contact, computed (gas phase, best geometry found, against the relaxed molecules far apart, ±0.1 kcal/mol)

pair                               binding energy (kcal/mol)  closest contact
CC/C=C/C[SiH3] with CO (methanol)  4.3                        C···H 2.37 Å